Vibrations, computed (gas phase, harmonic):

N#CCNc1cccc(CO)c1, C9H10N2O

Vibrational wavenumbers, cm⁻¹: 35, 46, 56, 147, 175, 191, 240, 251, 284, 356, 403, 426, 443, 508, 544, 593, 627, 639, 702, 737, 791, 874, 890, 897, 932, 982, 1011, 1028, 1048, 1073, 1107, 1135, 1186, 1198, 1238, 1266, 1275, 1309, 1333, 1356, 1379, 1456, 1476, 1491, 1513, 1518, 1552, 1648, 1663, 2287, 3006, 3046, 3081, 3128, 3172, 3181, 3201, 3219, 3595, 3865
Zero-point energy: 111.2 kcal/mol
Entropy at 298.15 K (vibrations below 60 cm^-1 counted as 60): 445.0 J/(mol K)
Rotational constants (GHz): 1.191, 0.714, 0.516

N#Cc1cccc(NCBr)c1, C8H7BrN2

Vibrational wavenumbers, cm⁻¹: 32, 66, 128, 143, 188, 267, 307, 386, 436, 465, 477, 496, 551, 573, 616, 628, 694, 726, 797, 885, 903, 908, 956, 992, 1013, 1119, 1153, 1190, 1199, 1238, 1258, 1305, 1353, 1355, 1449, 1502, 1528, 1559, 1637, 1660, 2282, 3130, 3191, 3199, 3208, 3217, 3223, 3615
Zero-point energy: 84.6 kcal/mol
Entropy at 298.15 K (vibrations below 60 cm^-1 counted as 60): 423.1 J/(mol K)
Rotational constants (GHz): 2.137, 0.323, 0.306

N#Cc1cccc(NCCN)c1, C9H11N3

Vibrational wavenumbers, cm⁻¹: 52, 68, 104, 143, 157, 200, 242, 268, 283, 390, 410, 462, 469, 480, 571, 597, 627, 662, 696, 743, 799, 832, 870, 900, 926, 934, 985, 988, 1012, 1026, 1101, 1112, 1157, 1186, 1194, 1200, 1273, 1308, 1330, 1338, 1365, 1394, 1429, 1466, 1507, 1512, 1522, 1548, 1632, 1655, 1662, 2279, 2961, 3019, 3065, 3093, 3176, 3200, 3215, 3220, 3510, 3561, 3600
Zero-point energy: 119.6 kcal/mol
Entropy at 298.15 K (vibrations below 60 cm^-1 counted as 60): 439.8 J/(mol K)
Rotational constants (GHz): 1.835, 0.467, 0.382

N#Cc1cccc(NCCc2ccccc2)c1, C15H14N2

Vibrational wavenumbers, cm⁻¹: 20, 31, 41, 82, 99, 139, 148, 196, 251, 297, 355, 374, 388, 412, 449, 464, 481, 499, 520, 560, 583, 628, 634, 642, 697, 714, 731, 766, 785, 794, 859, 863, 880, 896, 926, 943, 962, 988, 990, 1008, 1010, 1019, 1040, 1050, 1105, 1113, 1139, 1173, 1182, 1194, 1200, 1206, 1234, 1258, 1298, 1330, 1348, 1351, 1363, 1372, 1396, 1442, 1487, 1490, 1505, 1527, 1534, 1552, 1632, 1632, 1653, 1656, 2280, 3044, 3056, 3092, 3106, 3166, 3168, 3184, 3187, 3193, 3196, 3208, 3210, 3222, 3590
Zero-point energy: 159.4 kcal/mol
Entropy at 298.15 K (vibrations below 60 cm^-1 counted as 60): 504.1 J/(mol K)
Rotational constants (GHz): 0.802, 0.279, 0.226